Deprotonation enthalpies (computed, isolated molecules, 298.15 K, from a machine-learned potential, ±2 kJ/mol)

C#CCOC(=O)c1cccc(C#N)c1:

| ion formed | atom | deprotonation enthalpy (kJ/mol) |
| --- | --- | --- |
| [C-]#CCOC(=O)c1cccc(C#N)c1 | C | 1527 |

CN(C)C1CCCCC1=O:

| ion formed | atom | deprotonation enthalpy (kJ/mol) |
| --- | --- | --- |
| CN(C)[C-]1CCCCC1=O | C | 1524 |
| CN(C)C1CCC[CH-]C1=O | C | 1530 |